Calculated electron affinities of radicals (isolated molecules, 298.15 K, from a machine-learned potential, ±2 kJ/mol)

| radical | anion | electron affinity (kJ/mol) |
| --- | --- | --- |
| O=C([N]c1ccc2ccccc2c1)C1CCCCNC1 | O=C([N-]c1ccc2ccccc2c1)C1CCCCNC1 | 277.0 |
| O=C(Nc1ccc2ccccc2c1)[C]1CCCCNC1 | O=C(Nc1ccc2ccccc2c1)[C-]1CCCCNC1 | 175.6 |
| O=C(Nc1ccc2ccccc2c1)C1CCCC[N]C1 | O=C(Nc1ccc2ccccc2c1)C1CCCC[N-]C1 | 110.3 |
| [S]C1CCCCO1 | [S-]C1CCCCO1 | 218.7 |
| [NH]CN | [NH-]CN | 90.0 |
| CN(C)c1cccc(C(=O)OC[S])c1 | CN(C)c1cccc(C(=O)OC[S-])c1 | 237.5 |
| [CH2]C(=O)CNC(=O)OCS(C)(=O)=O | [CH2-]C(=O)CNC(=O)OCS(C)(=O)=O | 260.7 |
| CC(=O)[CH]NC(=O)OCS(C)(=O)=O | CC(=O)[CH-]NC(=O)OCS(C)(=O)=O | 218.0 |
| CC(=O)C[N]C(=O)OCS(C)(=O)=O | CC(=O)C[N-]C(=O)OCS(C)(=O)=O | 362.5 |
| CC(=O)CNC(=O)O[CH]S(C)(=O)=O | CC(=O)CNC(=O)O[CH-]S(C)(=O)=O | 213.9 |
| [CH2]S(=O)(=O)COC(=O)NCC(C)=O | [CH2-]S(=O)(=O)COC(=O)NCC(C)=O | 246.3 |
| CC([CH]C=O)c1ccc(Cl)cc1 | CC([CH-]C=O)c1ccc(Cl)cc1 | 210.3 |
| [C]#CCC(=O)CC#N | [C-]#CCC(=O)CC#N | 357.6 |
| C#C[CH]C(=O)CC#N | C#C[CH-]C(=O)CC#N | 263.2 |
| C#CCC(=O)[CH]C#N | C#CCC(=O)[CH-]C#N | 294.4 |
| CSC[C](C=O)C1CO1 | CSC[C-](C=O)C1CO1 | 214.3 |
| [NH]CC1CCN(Cl)C1 | [NH-]CC1CCN(Cl)C1 | 110.7 |